**Calculated geometry (gas phase, Å, at the energy minimum)**

26
C7H13F3N2O
N -0.6829 -0.6019 1.0925
H 0.9979 2.0426 -2.0790
F -0.7864 2.8823 2.0693
H 2.9038 -0.9287 -1.2936
O -1.3984 -2.0465 -0.4840
C -0.8528 -0.9917 -0.2076
H -0.6330 -1.3001 3.0483
F -2.0991 1.3106 2.7466
C -0.3230 -0.0844 -1.3095
H 1.5310 -1.8330 -0.6439
H -0.6087 -0.5728 -2.2494
C -1.3046 1.6943 1.7409
H -1.0444 -2.5157 1.8134
H 0.3865 0.6197 2.3901
C 1.8363 -1.1125 -1.4005
C -1.1870 -1.4882 2.1314
H 1.6519 -1.5549 -2.3899
N 1.1132 0.1381 -1.2226
H 1.2998 0.7455 -3.2530
H -0.8295 0.8809 -1.2640
H 0.4497 1.0940 0.6941
C 1.5196 1.0992 -2.2350
H 2.5906 1.2779 -2.1575
F -2.0861 1.8761 0.6706
H -2.2480 -1.3282 2.3198
C -0.1968 0.6973 1.4726

Structure: CN(C)CC(=O)N(C)CC(F)(F)F

27
C7H15N3O2
H 3.2846 0.2548 0.4071
C 2.0206 2.6046 0.5691
H 2.3872 2.8856 1.5545
O -3.7756 -1.9308 -0.4990
C -1.4884 -1.8981 0.2367
N 1.4323 1.2780 0.6325
H -2.5520 0.5100 0.6511
C -1.5010 0.4635 0.9376
C 0.9154 0.9068 -0.6733
H -0.7331 -2.6624 0.0675
H 0.2351 1.6894 -1.0171
H 2.7723 0.5953 2.0749
H -1.0218 1.4148 0.7506
O 0.5507 -1.3268 -1.4263
N -0.8448 -0.5940 0.1869
C 0.1876 -0.4265 -0.6688
C 2.4203 0.3113 1.0850
H 1.9728 -0.6791 1.1495
C -2.5988 -2.0057 -0.8032
H 1.2673 3.3287 0.2609
N -2.1486 -2.1720 -2.0675
H 1.7104 0.8026 -1.4232
H -1.9409 -2.0225 1.2168
H -2.8165 -2.1420 -2.8160
H -1.4365 0.2562 2.0053
H -1.1591 -2.0966 -2.2511
H 2.8603 2.6551 -0.1404

Structure: CN(C)CC(=O)N(C)CC(N)=O

30
C9H18N2O
H 1.3219 4.3680 -0.2898
H 0.7260 -2.9813 1.4098
H -0.7415 -4.9508 1.0300
H -2.1351 -3.8449 0.6437
O -1.3695 -0.2315 -1.2637
H -1.2811 3.2992 -1.3413
C 0.4726 1.2772 -1.1741
H -1.6110 2.2992 0.0836
N -0.0744 -0.3514 0.5935
C -0.9233 3.0301 -0.3368
C -1.0664 -4.0016 0.6329
H -0.9371 3.9209 0.2886
H 1.9536 -0.7539 1.0316
H -0.9981 -1.3098 2.1792
H 0.5611 -3.9557 -0.8798
C -0.2883 -3.4038 -0.5075
C -0.8497 -1.4711 1.1090
H -0.8360 -2.8369 -1.2454
C 1.3502 3.4698 -0.9043
C 1.1621 -0.0449 1.2861
H 1.4761 0.9673 1.0564
H 1.1046 3.7509 -1.9396
H 0.1157 1.4522 -2.1972
C -0.1924 -2.8025 0.8655
N 0.4261 2.4870 -0.3668
C -0.4034 0.1609 -0.6206
H 1.5097 0.9386 -1.2298
H 0.9822 -0.1066 2.3591
H -1.8183 -1.4453 0.6152
H 2.3639 3.0710 -0.8876

Structure: CN(C)CC(=O)N(C)CC1CC1

29
C8H16N2O3
H 1.1896 -1.4165 -0.3538
C -2.0876 -0.5232 -0.2353
O -0.8952 1.6386 0.7580
C 3.3824 1.0526 -0.8430
C -0.1492 0.7467 0.3651
N 1.9349 0.9898 -0.9338
H 1.8564 2.1487 -2.6639
H -2.4934 0.0950 1.7861
H -0.2504 -2.4470 -0.3621
C -2.5118 -2.0308 1.7378
C -2.7855 -0.6994 1.1024
C 1.3585 0.9349 0.4007
H 1.5293 1.8619 0.9637
O -1.9927 -2.9793 1.2048
C 1.4275 2.1413 -1.6635
C 0.1611 -1.4940 -0.6837
H 0.3442 2.0834 -1.7500
H 0.1561 -1.4395 -1.7733
H -2.4605 0.3898 -0.6979
H 3.7581 0.1709 -0.3253
H 1.8269 0.1151 0.9487
H 3.7285 1.9464 -0.3016
H -2.3031 -1.3671 -0.8872
H 1.6782 3.0895 -1.1651
O -2.9451 -2.0718 3.0129
H -2.7580 -2.9630 3.3336
H -3.8680 -0.6200 0.9774
N -0.6395 -0.4257 -0.1072
H 3.8084 1.0727 -1.8445

Structure: CN(C)CC(=O)N(C)CCC(=O)O

36
C13H20N2O
H -1.1382 -1.5071 -2.3393
H 3.2851 -0.1355 2.1423
H -1.9832 1.7099 2.2688
H 2.8154 0.5241 -1.4188
H -0.7466 -0.3313 1.6471
C -1.3664 -2.1429 -0.2835
C -4.0692 0.5213 -0.1186
C -0.5065 -1.8307 -1.5113
C 1.6354 -1.1245 -0.6841
C -2.1635 -0.9501 0.1630
H 0.0343 -2.7273 -1.8085
O 1.8597 -2.2748 -0.3228
C -2.3759 1.0574 1.5014
H -0.9039 0.7660 -1.5568
N 2.3105 0.8983 0.5609
C 2.2889 0.2318 1.8539
C -1.6801 -0.0958 1.1530
H 1.9412 0.9301 2.6133
C 2.6821 -0.0368 -0.4922
H -4.1127 2.2667 1.1343
C 0.1505 0.5644 -1.7350
H -3.7603 -1.2870 -1.2298
H 0.3501 0.6631 -2.8048
H 3.6228 -0.5566 -0.2679
H -5.0018 0.7535 -0.6135
C -3.3689 -0.6286 -0.4638
C -3.5709 1.3713 0.8643
H 4.2770 1.6782 0.7950
H 3.2357 2.5266 -0.3676
H -0.7058 -2.4840 0.5130
H 1.6164 -0.6228 1.8252
H 2.9521 2.7109 1.3676
C 3.2468 2.0079 0.5903
N 0.4616 -0.7735 -1.2625
H 0.7233 1.2963 -1.1757
H -2.0348 -2.9681 -0.5368

Structure: CN(C)CC(=O)N(C)CCc1ccccc1